**Calculated electron affinities of radicals (isolated molecules, 298.15 K, ±2 kJ/mol)**

radical	anion	electron affinity (kJ/mol)
CC(C)([O])CC(N)=O	CC(C)([O-])CC(N)=O	279
CC(C)(O)[CH]C(N)=O	CC(C)(O)[CH-]C(N)=O	184
CC(C)(O)CC([NH])=O	CC(C)(O)CC([NH-])=O	323
[CH2]C(=O)COc1cccc(S(C)(=O)=O)c1	[CH2-]C(=O)COc1cccc(S(C)(=O)=O)c1	257
CC(=O)[CH]Oc1cccc(S(C)(=O)=O)c1	CC(=O)[CH-]Oc1cccc(S(C)(=O)=O)c1	232
[CH2]S(=O)(=O)c1cccc(OCC(C)=O)c1	[CH2-]S(=O)(=O)c1cccc(OCC(C)=O)c1	243
[C]#CCC(=C)O	[C-]#CCC(=C)O	335
C#CCC(=C)[O]	C#CCC(=C)[O-]	196
CC(C)C=CC=NB([O])O	CC(C)C=CC=NB([O-])O	287
CC(C)[CH]C(=O)c1cccc(N)c1	CC(C)[CH-]C(=O)c1cccc(N)c1	190
CC(C)CC(=O)c1cccc([NH])c1	CC(C)CC(=O)c1cccc([NH-])c1	189
CC1([N]O)CCCCC1	CC1([N-]O)CCCCC1	41
CC1(N[O])CCCCC1	CC1(N[O-])CCCCC1	49